A relaxed molecule: calculated positions (Å); atoms in no particular order

16
C6H8OS
C -0.509 1.749 0.811
H -0.792 -0.778 1.225
O 1.930 -2.104 0.753
H 0.923 1.049 -0.558
S -0.359 3.477 0.584
C -0.354 -1.492 -0.741
H -1.105 -1.635 -2.697
H -1.266 1.497 1.544
C 0.179 0.790 0.188
H 1.524 -0.643 2.074
H -1.042 0.069 -1.985
C 1.255 -1.190 1.153
H -0.172 -2.555 -0.656
C -0.859 -0.990 -1.866
H 0.646 3.431 -0.297
C -0.002 -0.674 0.469

Bonds of each atom but hydrogen, with their lengths:
C1: S5 1.749, H8 1.083, C9 1.335
O3: C12 1.205
S5: C1 1.749, H15 1.337
C6: H13 1.082, C14 1.331, C16 1.502
C9: C1 1.335, H4 1.085, C16 1.502
C12: O3 1.205, H10 1.104, C16 1.521
C14: C6 1.331, H7 1.080, H11 1.081
C16: H2 1.098, C6 1.502, C9 1.502, C12 1.521

Double bonds: C1=C9, O3=C12, C6=C14

C16 [C@@H]: H2, C12, C9 clockwise seen from C6
C9=C1 E: C16 and S5 on opposite sides

SMILES: C=C[C@@H](C=O)/C=C/S

Atoms in the order of the SMILES: C14, C6, C16, C12, O3, C9, C1, S5